# Electron affinities of radicals, calculated (gas phase, 298.15 K, ±2 kJ/mol)

radical: anion | electron affinity (kJ/mol)
- O=C[C]1CCCC(F)C1: O=C[C-]1CCCC(F)C1 | 182.6
- O=C[C]1CCCC(O)C1: O=C[C-]1CCCC(O)C1 | 181.8
- [O]C1CCCC(C=O)C1: O=CC1CCCC([O-])C1 | 228.6
- O=C[C]1CCCC(S)C1: O=C[C-]1CCCC(S)C1 | 182.3
- O=CC1CCCC([S])C1: O=CC1CCCC([S-])C1 | 227.5
- [O]C1CCCC(Cl)C1: [O-]C1CCCC(Cl)C1 | 226.0
- [O]C1CCCC(F)C1: [O-]C1CCCC(F)C1 | 216.0